Conformers (computed, isolated molecules, atoms numbered as in the SMILES, hydrogens last, from a machine-learned potential, ±0.1 kcal/mol):

CS(=O)(=O)[C@]1(O)[C@@H]2CC[C@@]21CNc1cccnc1

conformer: shape | energy above the lowest (kcal/mol)
- 1: C1-S2-C5-O6 47°; S2-C5-O6-H22 85°; C9-C10-C11-N12 -109°; C10-C11-N12-C13 170°; C11-N12-C13-C14 20° | 0.00
- 2: C1-S2-C5-O6 -71°; S2-C5-O6-H22 -51°; C9-C10-C11-N12 -106°; C10-C11-N12-C13 58°; C11-N12-C13-C14 22°; hydrogen bond O6-H···O3 2.26 Å | 0.15
- 3: C1-S2-C5-O6 -68°; S2-C5-O6-H22 -53°; C9-C10-C11-N12 -63°; C10-C11-N12-C13 -72°; C11-N12-C13-C14 -41°; hydrogen bond O6-H···O3 2.29 Å | 0.20
- 4: C1-S2-C5-O6 69°; S2-C5-O6-H22 58°; C9-C10-C11-N12 -70°; C10-C11-N12-C13 -70°; C11-N12-C13-C14 -52° | 1.73
- 5: C1-S2-C5-O6 -71°; S2-C5-O6-H22 -52°; C9-C10-C11-N12 128°; C10-C11-N12-C13 -62°; C11-N12-C13-C14 -22°; hydrogen bond O6-H···O3 2.28 Å | 1.84

CS(=O)(=O)[C@]1(O)C[C@H](F)C[C@H](CN)C1

- 1: C1-S2-C5-O6 -64°; S2-C5-O6-H18 -54°; C10-C11-C12-N13 176°; C11-C12-N13-H27 172°; S2 on C5 equatorial; O6 on C5 axial; F9 on C8 equatorial; C12 on C11 equatorial | 0.00
- 2: C1-S2-C5-O6 63°; S2-C5-O6-H18 57°; C10-C11-C12-N13 173°; C11-C12-N13-H27 -74°; S2 on C5 equatorial; O6 on C5 axial; F9 on C8 equatorial; C12 on C11 equatorial | 0.23
- 3: C1-S2-C5-O6 64°; S2-C5-O6-H18 54°; C10-C11-C12-N13 63°; C11-C12-N13-H27 72°; S2 on C5 equatorial; O6 on C5 axial; F9 on C8 equatorial; C12 on C11 equatorial | 0.30
- 4: C1-S2-C5-O6 63°; S2-C5-O6-H18 55°; C10-C11-C12-N13 175°; C11-C12-N13-H27 -56°; S2 on C5 equatorial; O6 on C5 axial; F9 on C8 equatorial; C12 on C11 equatorial | 0.59
- 5: C1-S2-C5-O6 63°; S2-C5-O6-H18 55°; C10-C11-C12-N13 63°; C11-C12-N13-H27 57°; S2 on C5 equatorial; O6 on C5 axial; F9 on C8 equatorial; C12 on C11 equatorial | 0.62

CS(=O)(=O)[C@]1(O)C[C@@H](F)C[C@H](CN)C1

- 1: C1-S2-C5-O6 -56°; S2-C5-O6-H18 -77°; C10-C11-C12-N13 -62°; C11-C12-N13-H27 163°; S2 on C5 equatorial; O6 on C5 axial; F9 on C8 axial; C12 on C11 equatorial | 0.00
- 2: C1-S2-C5-O6 -47°; S2-C5-O6-H18 -132°; C10-C11-C12-N13 62°; C11-C12-N13-H27 70°; S2 on C5 equatorial; O6 on C5 axial; F9 on C8 axial; C12 on C11 equatorial | 0.21
- 3: C1-S2-C5-O6 61°; S2-C5-O6-H18 59°; C10-C11-C12-N13 174°; C11-C12-N13-H27 170°; S2 on C5 equatorial; O6 on C5 axial; F9 on C8 axial; C12 on C11 equatorial | 0.46
- 4: C1-S2-C5-O6 -47°; S2-C5-O6-H18 -133°; C10-C11-C12-N13 -62°; C11-C12-N13-H27 -59°; S2 on C5 equatorial; O6 on C5 axial; F9 on C8 axial; C12 on C11 equatorial | 1.10
- 5: C1-S2-C5-O6 61°; S2-C5-O6-H18 59°; C10-C11-C12-N13 63°; C11-C12-N13-H27 167°; S2 on C5 equatorial; O6 on C5 axial; F9 on C8 axial; C12 on C11 equatorial | 1.22

CS(=O)(=O)[C@]1(O)C[C@@H](F)C[C@@H](CN)C1

- 1: C1-S2-C5-O6 61°; S2-C5-O6-H18 57°; C10-C11-C12-N13 -63°; C11-C12-N13-H27 -70°; S2 on C5 axial; O6 on C5 equatorial; F9 on C8 equatorial; C12 on C11 equatorial | 0.00
- 2: C1-S2-C5-O6 -63°; S2-C5-O6-H18 -56°; C10-C11-C12-N13 61°; C11-C12-N13-H27 -79°; S2 on C5 axial; O6 on C5 equatorial; F9 on C8 equatorial; C12 on C11 equatorial | 0.06
- 3: C1-S2-C5-O6 -63°; S2-C5-O6-H18 -55°; C10-C11-C12-N13 -175°; C11-C12-N13-H27 -64°; S2 on C5 axial; O6 on C5 equatorial; F9 on C8 equatorial; C12 on C11 equatorial | 0.50
- 4: C1-S2-C5-O6 -65°; S2-C5-O6-H18 -54°; C10-C11-C12-N13 -64°; C11-C12-N13-H27 -168°; S2 on C5 axial; O6 on C5 equatorial; F9 on C8 equatorial; C12 on C11 equatorial; hydrogen bond O6-H···O3 2.29 Å | 0.56
- 5: C1-S2-C5-O6 -63°; S2-C5-O6-H18 -56°; C10-C11-C12-N13 63°; C11-C12-N13-H27 -158°; S2 on C5 axial; O6 on C5 equatorial; F9 on C8 equatorial; C12 on C11 equatorial | 0.61

CS(=O)(=O)[C@]1(O)CC[C@H](N)[C@@H]1[N+](=O)[O-]

- 1: C1-S2-C5-O6 -64°; S2-C5-O6-H18 -55°; C8-C9-N10-H24 -63°; C9-C11-N12-O13 -41° | 0.00
- 2: C1-S2-C5-O6 -65°; S2-C5-O6-H18 -53°; C8-C9-N10-H24 80°; C9-C11-N12-O13 142° | 0.06
- 3: C1-S2-C5-O6 146°; S2-C5-O6-H18 -34°; C8-C9-N10-H24 -59°; C9-C11-N12-O13 95°; hydrogen bond O6-H···O4 1.98 Å | 1.37
- 4: C1-S2-C5-O6 148°; S2-C5-O6-H18 -35°; C8-C9-N10-H24 173°; C9-C11-N12-O13 99°; hydrogen bond O6-H···O4 1.98 Å | 2.83

CS(=O)(=O)[C@]1(O)CC[C@@H](N)[C@H]1[N+](=O)[O-]

- 1: C1-S2-C5-O6 56°; S2-C5-O6-H18 78°; C8-C9-N10-H24 62°; C9-C11-N12-O13 -82°; hydrogen bond O6-H···O14 1.87 Å | 0.00
- 2: C1-S2-C5-O6 54°; S2-C5-O6-H18 80°; C8-C9-N10-H24 64°; C9-C11-N12-O13 94°; hydrogen bond O6-H···O13 1.84 Å | 0.48
- 3: C1-S2-C5-O6 53°; S2-C5-O6-H18 80°; C8-C9-N10-H24 -73°; C9-C11-N12-O13 -71°; hydrogen bond O6-H···O14 1.80 Å | 1.15
- 4: C1-S2-C5-O6 61°; S2-C5-O6-H18 55°; C8-C9-N10-H24 65°; C9-C11-N12-O13 -140° | 1.48
- 5: C1-S2-C5-O6 -56°; S2-C5-O6-H18 -62°; C8-C9-N10-H24 45°; C9-C11-N12-O13 -149°; hydrogen bond N10-H···O14 2.28 Å | 1.63